## Reaction energies, computed (gas phase, 298.15 K, from a machine-learned potential, ±0.7 kcal/mol)

{"reaction": "COC(=O)CC(Br)CC[N+](=O)[O-] ⇌ COC(=O)CC=CC[N+](=O)[O-] + hydrogen bromide (Br)", "type": "reverse of the addition of hydrogen bromide to the C=C bond", "reaction_enthalpy_kcal_per_mol": 17.8, "delta_g_kcal_per_mol": 5.8, "log10_k": -4.3}
{"reaction": "CCC=CC[N+](=O)[O-] + methyl formate (COC=O) ⇌ COC(=O)CC=CC[N+](=O)[O-] + methane (C)", "type": "reverse of the exchange of groups with methane", "reaction_enthalpy_kcal_per_mol": -8.5, "delta_g_kcal_per_mol": -6.6, "log10_k": 4.8}
{"reaction": "COC(=O)CC=CC(Cl)[N+](=O)[O-] + hydrogen chloride (Cl) ⇌ COC(=O)CC=CC[N+](=O)[O-] + chlorine (ClCl)", "type": "reverse of the chlorination of a saturated carbon", "reaction_enthalpy_kcal_per_mol": 24.6, "delta_g_kcal_per_mol": 23.9, "log10_k": -17.5}
{"reaction": "CC=CC[N+](=O)[O-] + methyl acetate (COC(C)=O) ⇌ COC(=O)CC=CC[N+](=O)[O-] + methane (C)", "type": "reverse of the exchange of groups with methane", "reaction_enthalpy_kcal_per_mol": -1.1, "delta_g_kcal_per_mol": 1.8, "log10_k": -1.3}